# Conformers (computed, isolated molecules, atoms numbered as in the SMILES, hydrogens last, ±0.004 eV)

## CC[C@@H]1CC[C@H](C2CC2)C1=O

conformer,shape,ΔE (eV)
1,C1-C2-C3-C4 -66°; C5-C6-C7-C8 92°,0.000
2,C1-C2-C3-C4 -65°; C5-C6-C7-C8 -162°,0.000
3,C1-C2-C3-C4 59°; C5-C6-C7-C8 94°,0.008
4,C1-C2-C3-C4 -65°; C5-C6-C7-C8 -22°,0.014
5,C1-C2-C3-C4 58°; C5-C6-C7-C8 -22°,0.027

## CCO[C@@]1(N)SCNC[C@]1(C)CCO

conformer,shape,ΔE (eV)
1,C1-C2-O3-C4 -173°; C2-O3-C4-N5 -49°; O3-C4-N5-H20 -55°; C9-C10-C12-C13 -164°; C10-C12-C13-O14 -55°; O3 on C4 equatorial; N5 on C4 axial; C11 on C10 axial; C12 on C10 equatorial; hydrogen bond O14-H···O3 1.99 Å,0.000
2,C1-C2-O3-C4 -176°; C2-O3-C4-N5 -50°; O3-C4-N5-H20 86°; C9-C10-C12-C13 -171°; C10-C12-C13-O14 88°; O3 on C4 equatorial; N5 on C4 axial; C11 on C10 axial; C12 on C10 equatorial; hydrogen bond O14-H···N5 2.01 Å,0.048
3,C1-C2-O3-C4 -175°; C2-O3-C4-N5 -54°; O3-C4-N5-H20 70°; C9-C10-C12-C13 74°; C10-C12-C13-O14 -174°; O3 on C4 equatorial; N5 on C4 axial; C11 on C10 axial; C12 on C10 equatorial,0.082
4,C1-C2-O3-C4 -172°; C2-O3-C4-N5 -45°; O3-C4-N5-H20 83°; C9-C10-C12-C13 -176°; C10-C12-C13-O14 -169°; O3 on C4 equatorial; N5 on C4 axial; C11 on C10 axial; C12 on C10 equatorial,0.147
5,C1-C2-O3-C4 -173°; C2-O3-C4-N5 -47°; O3-C4-N5-H20 86°; C9-C10-C12-C13 81°; C10-C12-C13-O14 -61°; O3 on C4 equatorial; N5 on C4 axial; C11 on C10 axial; C12 on C10 equatorial,0.173

## CC(=O)Nc1cccc(/C=C/CN(C)C)c1

conformer,shape,ΔE (eV)
1,C1-C2-N4-C5 178°; C2-N4-C5-C6 -179°; C8-C9-C10-C11 172°; C10-C11-C12-N13 124°; C11-C12-N13-C14 171°,0.000
2,C1-C2-N4-C5 -177°; C2-N4-C5-C6 178°; C8-C9-C10-C11 9°; C10-C11-C12-N13 -126°; C11-C12-N13-C14 -170°,0.003
3,C1-C2-N4-C5 -177°; C2-N4-C5-C6 -5°; C8-C9-C10-C11 166°; C10-C11-C12-N13 127°; C11-C12-N13-C14 -67°,0.007
4,C1-C2-N4-C5 176°; C2-N4-C5-C6 5°; C8-C9-C10-C11 -169°; C10-C11-C12-N13 126°; C11-C12-N13-C14 172°,0.009
5,C1-C2-N4-C5 -177°; C2-N4-C5-C6 -179°; C8-C9-C10-C11 173°; C10-C11-C12-N13 -15°; C11-C12-N13-C14 -75°,0.030

## CC(=O)Nc1cccc(/C=C\CN(C)C)c1

conformer,shape,ΔE (eV)
1,C1-C2-N4-C5 177°; C2-N4-C5-C6 -1°; C8-C9-C10-C11 146°; C10-C11-C12-N13 91°; C11-C12-N13-C14 60°,0.000
2,C1-C2-N4-C5 -180°; C2-N4-C5-C6 169°; C8-C9-C10-C11 -150°; C10-C11-C12-N13 149°; C11-C12-N13-C14 -69°,0.019
3,C1-C2-N4-C5 -177°; C2-N4-C5-C6 180°; C8-C9-C10-C11 -34°; C10-C11-C12-N13 92°; C11-C12-N13-C14 -177°,0.041
4,C1-C2-N4-C5 -177°; C2-N4-C5-C6 -3°; C8-C9-C10-C11 144°; C10-C11-C12-N13 -145°; C11-C12-N13-C14 68°,0.048
5,C1-C2-N4-C5 -178°; C2-N4-C5-C6 -3°; C8-C9-C10-C11 39°; C10-C11-C12-N13 140°; C11-C12-N13-C14 170°,0.049

## CC(=O)O/C=C/COO

conformer,shape,ΔE (eV)
1,C1-C2-O4-C5 -178°; C2-O4-C5-C6 -176°; C5-C6-C7-O8 113°; C6-C7-O8-O9 -72°; C7-O8-O9-H17 94°,0.000
2,C1-C2-O4-C5 -178°; C2-O4-C5-C6 179°; C5-C6-C7-O8 -112°; C6-C7-O8-O9 73°; C7-O8-O9-H17 -92°,0.001
3,C1-C2-O4-C5 178°; C2-O4-C5-C6 177°; C5-C6-C7-O8 -119°; C6-C7-O8-O9 66°; C7-O8-O9-H17 119°,0.027
4,C1-C2-O4-C5 -179°; C2-O4-C5-C6 -178°; C5-C6-C7-O8 115°; C6-C7-O8-O9 171°; C7-O8-O9-H17 116°,0.028
5,C1-C2-O4-C5 -178°; C2-O4-C5-C6 -176°; C5-C6-C7-O8 114°; C6-C7-O8-O9 178°; C7-O8-O9-H17 -116°,0.038

## CC(=O)O/C=C\COO

conformer,shape,ΔE (eV)
1,C1-C2-O4-C5 -175°; C2-O4-C5-C6 91°; C5-C6-C7-O8 -49°; C6-C7-O8-O9 -65°; C7-O8-O9-H17 102°; hydrogen bond O9-H···O3 1.97 Å,0.000
2,C1-C2-O4-C5 -179°; C2-O4-C5-C6 -174°; C5-C6-C7-O8 116°; C6-C7-O8-O9 -71°; C7-O8-O9-H17 94°,0.016
3,C1-C2-O4-C5 -179°; C2-O4-C5-C6 -178°; C5-C6-C7-O8 117°; C6-C7-O8-O9 69°; C7-O8-O9-H17 -119°,0.044
4,C1-C2-O4-C5 -180°; C2-O4-C5-C6 -180°; C5-C6-C7-O8 125°; C6-C7-O8-O9 173°; C7-O8-O9-H17 118°,0.050
5,C1-C2-O4-C5 -179°; C2-O4-C5-C6 -180°; C5-C6-C7-O8 -121°; C6-C7-O8-O9 -180°; C7-O8-O9-H17 116°,0.056